# Electron affinities of radicals, calculated (gas phase, 298.15 K, ±2 kJ/mol)

radical	anion	electron affinity (kJ/mol)
[CH2]C(=O)NCNC(=O)OCC(C)C	[CH2-]C(=O)NCNC(=O)OCC(C)C	184.6
CC(C)(C)CNC[S]	CC(C)(C)CNC[S-]	209.5
[O]c1ccsn1	[O-]c1ccsn1	251.1
CC(=O)NC[N]C(=O)OCC(C)C	CC(=O)NC[N-]C(=O)OCC(C)C	298.1
NC(=O)[CH]C(=O)c1cccc(Cl)c1	NC(=O)[CH-]C(=O)c1cccc(Cl)c1	305.2
[NH]C(=O)CC(=O)c1cccc(Cl)c1	[NH-]C(=O)CC(=O)c1cccc(Cl)c1	328.9